Conformers of O=CC1CCN(C=O)CC1, calculated (gas phase, atoms numbered as in the SMILES, hydrogens last, ±0.1 kcal/mol):

conformer: shape | energy above the lowest (kcal/mol)
1: O1-C2-C3-C4 -1°; C5-N6-C7-O8 178° | 0.00
2: O1-C2-C3-C4 -121°; C5-N6-C7-O8 2° | 0.73
3: O1-C2-C3-C4 4°; C5-N6-C7-O8 -177° | 4.94
4: O1-C2-C3-C4 129°; C5-N6-C7-O8 -176° | 5.27